Computed positions (Å), relaxed molecules. Atoms in the order of the SMILES, hydrogens last

Positions:
N1 0.650 4.062 -0.572
C2 0.704 2.668 -0.577
C3 -0.192 1.923 -1.346
C4 -0.176 0.535 -1.300
C5 0.729 -0.148 -0.492
C6 0.739 -1.655 -0.408
C7 0.299 -2.108 0.968
O8 1.048 -2.675 1.727
C9 -1.115 -1.762 1.423
C10 -2.194 -2.474 0.649
F11 -1.971 -3.790 0.582
F12 -2.298 -2.030 -0.613
F13 -3.387 -2.298 1.223
C14 1.620 0.602 0.278
C15 1.611 1.988 0.240
H16 0.263 4.466 -1.409
H17 1.512 4.511 -0.313
H18 -0.906 2.434 -1.978
H19 -0.882 -0.023 -1.902
H20 1.737 -2.056 -0.569
H21 0.068 -2.069 -1.160
H22 -1.292 -0.692 1.318
H23 -1.210 -2.050 2.466
H24 2.330 0.093 0.918
H25 2.308 2.550 0.847

Bonds of each atom but hydrogen, with their lengths:
N1: C2 1.395, H16 1.007, H17 1.006
C2: N1 1.395, C3 1.396, C15 1.397
C3: C2 1.396, C4 1.389, H18 1.082
C4: C3 1.389, C5 1.392, H19 1.083
C5: C4 1.392, C6 1.509, C14 1.396
C6: C5 1.509, C7 1.514, H20 1.088, H21 1.090
C7: C6 1.514, O8 1.208, C9 1.525
O8: C7 1.208
C9: C7 1.525, C10 1.507, H22 1.090, H23 1.086
C10: C9 1.507, F11 1.336, F12 1.342, F13 1.336
F11: C10 1.336
F12: C10 1.342
F13: C10 1.336
C14: C5 1.396, C15 1.387, H24 1.083
C15: C2 1.397, C14 1.387, H25 1.082

Double bond: C7=O8
Aromatic bonds: C2:C3, C2:C15, C3:C4, C4:C5, C5:C14, C14:C15

SMILES: Nc1ccc(CC(=O)CC(F)(F)F)cc1


Positions:
N1 -1.724 2.985 -0.728
C2 -0.991 1.848 -0.618
O3 -1.009 0.979 -1.471
C4 -0.133 1.743 0.626
C5 0.656 0.447 0.610
C6 -0.284 -0.740 0.655
O7 -1.242 -0.752 1.394
C8 -0.008 -1.902 -0.271
C9 1.337 -2.527 -0.031
O10 2.158 -2.155 0.766
O11 1.530 -3.593 -0.832
H12 -1.818 3.612 0.048
H13 -2.390 3.045 -1.477
H14 0.531 2.606 0.680
H15 -0.784 1.770 1.501
H16 1.301 0.378 1.487
H17 1.292 0.392 -0.271
H18 -0.782 -2.657 -0.155
H19 -0.042 -1.536 -1.300
H20 2.404 -3.941 -0.613

Bonds of each atom but hydrogen, with their lengths:
N1: C2 1.357, H12 1.002, H13 1.004
C2: N1 1.357, O3 1.218, C4 1.515
O3: C2 1.218
C4: C2 1.515, C5 1.517, H14 1.090, H15 1.091
C5: C4 1.517, C6 1.515, H16 1.091, H17 1.088
C6: C5 1.515, O7 1.210, C8 1.511
O7: C6 1.210
C8: C6 1.511, C9 1.502, H18 1.087, H19 1.093
C9: C8 1.502, O10 1.203, O11 1.347
O10: C9 1.203
O11: C9 1.347, H20 0.966

Double bonds: C2=O3, C6=O7, C9=O10

SMILES: NC(=O)CCC(=O)CC(=O)O


Positions:
C1 3.219 0.171 -2.374
C2 2.186 -0.533 -1.909
C3 0.904 0.069 -1.416
N4 0.444 -0.585 -0.197
C5 0.947 -0.192 1.021
C6 0.327 -0.358 2.203
C7 -1.052 -0.969 2.302
C8 -2.030 0.035 1.734
C9 -2.560 1.085 2.668
O10 -2.334 0.021 0.554
B11 -0.233 0.080 -2.552
O12 0.121 0.119 -3.863
O13 -1.556 0.109 -2.282
H14 4.103 -0.312 -2.765
H15 3.205 1.255 -2.367
H16 2.225 -1.618 -1.907
H17 1.092 1.136 -1.220
H18 -0.533 -0.819 -0.183
H19 1.936 0.248 0.982
H20 0.829 -0.044 3.104
H21 -1.125 -1.892 1.724
H22 -1.293 -1.187 3.341
H23 -3.259 0.615 3.363
H24 -3.070 1.864 2.111
H25 -1.748 1.506 3.258
H26 1.072 0.056 -3.973
H27 -1.817 0.138 -1.355

Bonds of each atom but hydrogen, with their lengths:
C1: C2 1.334, H14 1.081, H15 1.084
C2: C1 1.334, C3 1.500, H16 1.086
C3: C2 1.500, N4 1.458, B11 1.607, H17 1.101
N4: C3 1.458, C5 1.375, H18 1.005
C5: N4 1.375, C6 1.345, H19 1.083
C6: C5 1.345, C7 1.512, H20 1.078
C7: C6 1.512, C8 1.512, H21 1.091, H22 1.089
C8: C7 1.512, C9 1.502, O10 1.219
C9: C8 1.502, H23 1.092, H24 1.085, H25 1.088
O10: C8 1.219
B11: C3 1.607, O12 1.359, O13 1.351
O12: B11 1.359, H26 0.959
O13: B11 1.351, H27 0.963

Double bonds: C1=C2, C5=C6, C8=O10

SMILES: C=C[C@H](N/C=C\CC(C)=O)B(O)O


Positions:
C1 -0.461 -2.407 3.574
C2 -0.536 -2.252 2.254
C3 0.169 -1.169 1.494
C4 -0.812 -0.265 0.788
C5 -0.847 -0.100 -0.504
C6 -0.859 0.062 -1.807
C7 -0.073 1.100 -2.507
O8 -0.073 1.235 -3.706
O9 0.637 1.871 -1.671
C10 1.412 2.882 -2.323
H11 0.141 -1.743 4.181
H12 -0.990 -3.200 4.080
H13 -1.148 -2.928 1.668
H14 0.770 -0.574 2.185
H15 0.843 -1.601 0.754
H16 -1.532 0.267 1.401
H17 -1.454 -0.571 -2.451
H18 0.768 3.532 -2.909
H19 2.150 2.428 -2.979
H20 1.895 3.435 -1.526

Bonds of each atom but hydrogen, with their lengths:
C1: C2 1.331, H11 1.082, H12 1.079
C2: C1 1.331, C3 1.499, H13 1.084
C3: C2 1.499, C4 1.509, H14 1.092, H15 1.090
C4: C3 1.509, C5 1.303, H16 1.085
C5: C4 1.303, C6 1.313
C6: C5 1.313, C7 1.478, H17 1.081
C7: C6 1.478, O8 1.207, O9 1.341
O8: C7 1.207
O9: C7 1.341, C10 1.431
C10: O9 1.431, H18 1.087, H19 1.087, H20 1.084

Double bonds: C1=C2, C4=C5, C5=C6, C7=O8

SMILES: C=CCC=C=CC(=O)OC


Positions:
F1 -0.655 1.893 -0.152
C2 0.628 1.495 0.043
F3 1.005 1.941 1.271
C4 0.727 -0.010 0.015
C5 -0.415 -0.763 0.706
C6 -0.836 -1.136 -0.721
O7 0.349 -0.509 -1.275
H8 1.247 1.975 -0.714
H9 1.744 -0.292 0.287
H10 -0.080 -1.600 1.309
H11 -1.110 -0.149 1.267
H12 -1.740 -0.644 -1.077
H13 -0.866 -2.198 -0.957

Bonds of each atom but hydrogen, with their lengths:
F1: C2 1.357
C2: F1 1.357, F3 1.360, C4 1.509, H8 1.089
F3: C2 1.360
C4: C2 1.509, C5 1.533, O7 1.434, H9 1.090
C5: C4 1.533, C6 1.534, H10 1.085, H11 1.084
C6: C5 1.534, O7 1.451, H12 1.089, H13 1.088
O7: C4 1.434, C6 1.451

SMILES: FC(F)[C@H]1CCO1


Positions:
F1 0.615 1.027 -2.214
C2 -0.104 -0.141 -2.003
C3 0.570 -0.907 -0.886
Br4 -0.405 -2.572 -0.659
C5 0.643 -0.138 0.408
O6 -0.685 0.262 0.756
C7 -0.796 0.895 1.931
F8 -2.057 1.240 2.099
F9 -0.042 1.999 1.991
F10 -0.426 0.126 2.961
H11 -1.122 0.126 -1.733
H12 -0.096 -0.718 -2.924
H13 1.578 -1.191 -1.178
H14 1.066 -0.756 1.199
H15 1.260 0.747 0.253

Bonds of each atom but hydrogen, with their lengths:
F1: C2 1.388
C2: F1 1.388, C3 1.513, H11 1.087, H12 1.087
C3: C2 1.513, Br4 1.943, C5 1.507, H13 1.087
Br4: C3 1.943
C5: C3 1.507, O6 1.430, H14 1.089, H15 1.090
O6: C5 1.430, C7 1.339
C7: O6 1.339, F8 1.318, F9 1.338, F10 1.338
F8: C7 1.318
F9: C7 1.338
F10: C7 1.338

SMILES: FC[C@H](Br)COC(F)(F)F


Positions:
C1 -0.397 -0.023 4.653
C2 -0.604 0.185 3.175
O3 -1.563 0.781 2.740
C4 0.465 -0.406 2.269
C5 0.253 -0.098 0.816
C6 -0.052 -1.093 -0.033
C7 -0.393 -0.992 -1.459
C8 -1.167 0.053 -1.973
C9 -1.490 0.107 -3.322
C10 -1.040 -0.896 -4.171
Cl11 -1.444 -0.835 -5.854
C12 -0.287 -1.956 -3.688
C13 0.023 -2.000 -2.334
C14 0.412 1.335 0.442
C15 1.171 1.745 -0.784
C16 1.783 1.958 0.572
H17 -1.243 0.375 5.204
H18 0.518 0.478 4.969
H19 -0.275 -1.084 4.872
H20 0.481 -1.485 2.445
H21 1.429 -0.019 2.615
H22 -0.052 -2.103 0.364
H23 -1.534 0.819 -1.308
H24 -2.094 0.912 -3.715
H25 0.046 -2.734 -4.360
H26 0.605 -2.827 -1.951
H27 -0.410 1.971 0.741
H28 1.586 0.959 -1.396
H29 0.820 2.608 -1.329
H30 2.600 1.305 0.845
H31 1.851 2.963 0.958

Bonds of each atom but hydrogen, with their lengths:
C1: C2 1.507, H17 1.085, H18 1.090, H19 1.090
C2: C1 1.507, O3 1.210, C4 1.521
O3: C2 1.210
C4: C2 1.521, C5 1.500, H20 1.093, H21 1.095
C5: C4 1.500, C6 1.343, C14 1.490
C6: C5 1.343, C7 1.470, H22 1.085
C7: C6 1.470, C8 1.398, C13 1.398
C8: C7 1.398, C9 1.388, H23 1.079
C9: C8 1.388, C10 1.389, H24 1.080
C10: C9 1.389, Cl11 1.732, C12 1.387
Cl11: C10 1.732
C12: C10 1.387, C13 1.390, H25 1.081
C13: C7 1.398, C12 1.390, H26 1.081
C14: C5 1.490, C15 1.499, C16 1.512, H27 1.081
C15: C14 1.499, C16 1.503, H28 1.079, H29 1.079
C16: C14 1.512, C15 1.503, H30 1.081, H31 1.079

Double bonds: C2=O3, C5=C6
Aromatic bonds: C7:C8, C7:C13, C8:C9, C9:C10, C10:C12, C12:C13

SMILES: CC(=O)C/C(=C/c1ccc(Cl)cc1)C1CC1


Positions:
C1 -0.803 -1.886 0.161
O2 -1.368 -0.682 -0.310
C3 -1.373 0.331 0.679
C4 -0.010 0.827 1.078
C5 1.022 1.025 0.239
C6 1.012 0.767 -1.179
N7 2.082 1.034 -1.877
N8 3.018 1.269 -2.480
H9 0.252 -1.760 0.417
H10 -1.340 -2.247 1.044
H11 -0.897 -2.618 -0.637
H12 -1.902 -0.029 1.569
H13 -1.963 1.144 0.253
H14 0.137 1.069 2.122
H15 1.951 1.407 0.644
H16 0.183 0.348 -1.722

Bonds of each atom but hydrogen, with their lengths:
C1: O2 1.411, H9 1.093, H10 1.095, H11 1.087
O2: C1 1.411, C3 1.416
C3: O2 1.416, C4 1.504, H12 1.096, H13 1.091
C4: C3 1.504, C5 1.345, H14 1.082
C5: C4 1.345, C6 1.441, H15 1.083
C6: C5 1.441, N7 1.305, H16 1.076
N7: C6 1.305, N8 1.138
N8: N7 1.138

Double bonds: C4=C5, C6=N7, N7=N8

SMILES: COC/C=C\C=[N+]=[N-]